Calculated positions (Å) and forces (eV/Å, ±0.009), distorted molecules. Atoms in the order of the SMILES, hydrogens last

# O=C(O)N(c1ccc([N+](=O)[O-])cc1)C1CC1

Energy above the relaxed shape: 7.360 eV

atom x y z Fx Fy Fz
O1 2.647 0.567 -1.408 -3.018 2.017 0.653
C2 1.674 1.365 -1.289 2.486 -1.935 -0.628
O3 1.748 2.577 -1.915 -12.742 -3.343 7.210
N4 0.460 1.113 -0.571 7.299 -6.135 -1.269
C5 0.215 -0.400 -0.096 -2.159 8.335 -4.534
C6 1.216 -1.098 0.239 0.516 -5.815 2.359
C7 0.829 -2.487 0.628 15.427 4.945 1.280
C8 -0.280 -2.879 0.549 -17.232 -1.396 -2.286
N9 -0.764 -4.252 0.811 7.845 2.990 2.149
O10 0.178 -4.886 1.258 0.696 -2.146 -0.078
O11 -1.858 -4.532 0.872 -7.316 -1.769 -0.641
C12 -1.471 -1.902 0.188 3.479 -1.255 -1.491
C13 -1.131 -0.705 -0.404 -0.021 -2.342 3.155
C14 -0.494 1.971 -0.492 -1.960 5.203 5.458
C15 -0.069 3.402 0.488 -8.213 -5.695 -2.697
C16 -1.108 2.130 0.904 -0.533 5.666 -4.908
H17 2.424 2.802 -2.311 10.967 2.284 -5.785
H18 2.229 -0.921 0.242 1.617 1.076 0.089
H19 1.717 -3.042 1.035 -1.290 0.051 -0.774
H20 -2.419 -2.308 0.087 -1.620 -0.786 0.122
H21 -1.856 0.010 -0.740 0.054 0.116 -0.185
H22 -0.966 2.245 -1.352 -1.794 0.918 -1.984
H23 0.810 3.337 0.868 5.435 0.184 1.953
H24 -0.630 4.079 -0.067 -0.021 1.933 -0.096
H25 -0.812 1.573 1.662 1.497 -2.681 3.007
H26 -2.149 2.487 0.960 0.598 -0.419 -0.082

# C=CN[C@@H](C)C=C

Energy above the relaxed shape: 4.692 eV

atom x y z Fx Fy Fz
C1 -1.343 1.332 -1.648 0.812 -8.163 1.219
C2 -1.149 -0.265 -1.406 -3.024 8.599 -5.054
N3 -0.664 -0.812 -0.339 -0.319 2.327 2.118
C4 -0.103 0.111 0.708 -3.830 -7.841 1.594
C5 -0.186 -0.899 2.022 -1.790 -5.561 -6.715
C6 1.141 0.606 0.466 5.023 0.512 -0.384
C7 1.971 0.249 -0.538 2.546 5.133 5.198
H8 -1.642 1.550 -2.654 -0.035 0.660 0.179
H9 -0.907 1.811 -0.809 0.033 1.410 -0.199
H10 -1.502 -0.870 -2.261 0.407 0.007 0.772
H11 -0.317 -1.649 -0.647 1.777 -2.709 0.889
H12 -0.848 0.739 1.013 -1.894 2.206 -0.054
H13 0.521 -1.920 1.781 -1.848 2.395 -0.136
H14 0.406 -0.612 2.708 3.105 2.807 5.806
H15 -1.210 -1.420 2.224 1.793 1.817 -0.133
H16 1.556 1.070 1.340 0.325 0.872 0.083
H17 2.925 0.839 -0.631 -0.894 -1.249 0.161
H18 1.596 -0.188 -1.296 -2.187 -3.224 -5.343

# CN(C)CN(C)/C=C\CCO

Energy above the relaxed shape: 0.152 eV

atom x y z Fx Fy Fz
C1 1.225 1.378 -1.940 -0.006 0.008 0.012
N2 0.228 0.428 -2.401 0.002 -0.008 -0.021
C3 0.447 0.097 -3.798 0.008 0.007 0.024
C4 0.243 -0.786 -1.600 0.005 0.010 -0.007
N5 -0.177 -0.580 -0.241 0.013 -0.013 0.009
C6 -1.527 -0.080 -0.081 -0.006 0.015 0.014
C7 0.794 -0.389 0.719 0.003 -0.002 -0.037
C8 0.748 0.109 1.973 0.006 0.016 0.019
C9 -0.400 0.612 2.801 0.108 -0.071 0.074
C10 -0.924 -0.484 3.726 1.594 -0.708 1.310
O11 -1.383 -1.611 2.997 0.062 0.128 0.146
H12 1.035 1.645 -0.902 0.004 -0.002 -0.004
H13 1.168 2.281 -2.545 0.000 0.002 -0.003
H14 2.248 0.975 -2.012 0.004 -0.002 -0.001
H15 1.425 -0.379 -3.969 0.004 0.000 -0.005
H16 0.404 1.005 -4.397 -0.006 0.004 0.000
H17 -0.331 -0.581 -4.143 -0.008 -0.010 -0.006
H18 1.245 -1.243 -1.580 -0.001 -0.003 0.006
H19 -0.439 -1.491 -2.080 -0.006 -0.007 -0.005
H20 -1.567 1.013 -0.067 0.002 -0.017 -0.003
H21 -2.116 -0.421 -0.929 -0.005 0.000 -0.004
H22 -1.966 -0.473 0.833 0.000 0.009 -0.008
H23 1.765 -0.729 0.377 -0.014 0.010 0.010
H24 1.701 0.069 2.488 -0.021 -0.005 0.003
H25 -1.220 0.984 2.192 -0.022 -0.015 0.007
H26 -0.058 1.445 3.419 -0.004 -0.009 -0.001
H27 -0.059 -0.808 4.499 -1.799 0.704 -1.580
H28 -1.776 -0.128 4.301 0.059 -0.042 0.073
H29 -0.653 -1.885 2.432 0.024 -0.002 -0.020